Enthalpies of homolysis of CC(=O)ON1CCN(O)CC1, computed (isolated molecules, 298.15 K, machine-learned potential, ±2 kJ/mol)

bond	radicals formed	enthalpy of homolysis (kJ/mol)
C-C	[CH3] + O=[C]ON1CCN(O)CC1	383.2
C-O	C[C]=O + [O]N1CCN(O)CC1	277.4
N-O	CC([O])=O + ON1CC[N]CC1	224.6
N-O	CC(=O)ON1CC[N]CC1 + [OH]	262.8
C-H	[CH2]C(=O)ON1CCN(O)CC1 + [H]	409.6
C-H	CC(=O)ON1[CH]CN(O)CC1 + [H]	403.9
C-H	CC(=O)ON1C[CH]N(O)CC1 + [H]	401.2
O-H	CC(=O)ON1CCN([O])CC1 + [H]	313.7